**Tautomers (calculated, gas phase, 298.15 K, ±0.7 kcal/mol)**

| tautomer A | tautomer B | ΔH (A to B) (kcal/mol) | ΔG (A to B) (kcal/mol) | B at equilibrium (%) |
| --- | --- | --- | --- | --- |
| C=CCc1cc(-c2ccc(F)cc2)n[nH]1 | C=CCc1cc(-c2ccc(F)cc2)[nH]n1 | 1.2 | 0.9 | 18 |